Conformers, computed (gas phase, atoms numbered as in the SMILES, hydrogens last, from a machine-learned potential, ±0.4 kJ/mol):

C[C@@H]1C[C@@H]2[C@@H](C)OCN[C@]2(C)N(C)C1:

conformer  shape                                                                                                                                                                             relative energy (kJ/mol)
1          C1 on C2 axial; C5 on C4 axial; N9 on C10 equatorial; C11 on C10 axial; C13 on N12 equatorial; C3 on C4 equatorial; C6 on C5 equatorial; C11 on C10 equatorial; N12 on C10 axial  0.0
2          differs in other angles                                                                                                                                                           13.7
3          C1 on C2 equatorial; C5 on C4 equatorial; N9 on C10 axial; C11 on C10 equatorial; C13 on N12 equatorial; C3 on C4 axial; C6 on C5 axial; C11 on C10 axial; N12 on C10 equatorial  14.3
4          differs in other angles                                                                                                                                                           22.3

C[C@@H]1C[C@@H]2[C@H](C)OCN[C@]2(C)N(C)C1:

conformer  shape                                                                                                                                                                                  relative energy (kJ/mol)
1          C1 on C2 equatorial; C5 on C4 equatorial; N9 on C10 axial; C11 on C10 equatorial; C13 on N12 equatorial; C3 on C4 axial; C6 on C5 equatorial; C11 on C10 axial; N12 on C10 equatorial  0.0
2          differs in other angles                                                                                                                                                                8.1
3          C1 on C2 equatorial; C5 on C4 equatorial; N9 on C10 axial; C11 on C10 equatorial; C13 on N12 axial; C3 on C4 axial; C6 on C5 equatorial; C11 on C10 axial; N12 on C10 equatorial       16.8
4          differs in other angles                                                                                                                                                                32.6

C[C@@H]1C[C@H]2[C@@H](C)OCN[C@@]2(C)N(C)C1:

conformer  shape                    relative energy (kJ/mol)
1          differs in other angles  0.0
2          differs in other angles  19.0
3          differs in other angles  30.9

C[S@@](=O)[C@H]1C[C@@H]1/C=C\[C@H]1CO1:

conformer  shape                                                   relative energy (kJ/mol)
1          C1-S2-C4-C5 -148°; C5-C6-C7-C8 153°; C7-C8-C9-C10 150°  0.0
2          C1-S2-C4-C5 -140°; C5-C6-C7-C8 162°; C7-C8-C9-C10 -49°  1.8
3          C1-S2-C4-C5 -149°; C5-C6-C7-C8 50°; C7-C8-C9-C10 157°   6.6
4          C1-S2-C4-C5 95°; C5-C6-C7-C8 -139°; C7-C8-C9-C10 150°   7.3